Calculated geometry (gas phase, Å, at the energy minimum):

29
C12H13ClO2S
H 1.339 -2.244 0.357
H -0.922 0.252 1.781
C -2.706 -2.596 -0.140
H 3.295 2.872 2.139
S 1.193 2.337 1.247
H 3.434 2.349 0.436
H -3.389 0.041 1.881
O 0.591 1.697 2.442
Cl -5.157 -1.836 0.694
H -3.214 -3.399 -0.654
C -2.806 -0.647 1.287
C 1.122 1.517 -2.491
H 1.639 2.117 -3.225
C -3.436 -1.677 0.603
C -1.326 -2.466 -0.204
H 3.181 1.137 1.747
C 2.970 2.145 1.399
C 0.792 -1.309 0.311
H -0.751 -3.180 -0.779
H 2.571 -0.283 -0.068
C 0.948 1.162 -0.160
C -1.423 -0.521 1.213
C 0.182 0.633 -2.821
H -0.137 1.153 -0.290
H -0.334 0.009 -2.108
H -0.071 0.532 -3.864
C 1.499 -0.199 0.059
O 1.582 1.819 -1.241
C -0.668 -1.417 0.449

Structure: C=CO[C@@H](/C=C\c1ccc(Cl)cc1)[S@](C)=O